**Effects of one substituent, calculated (isolated molecules, 298.15 K, machine-learned potential, ±2 kJ/mol)**

**Bond dissociation enthalpy**

{"substituent": "vinyl", "molecule": "C=CCN(C=O)CC(F)F", "product": "C=C[CH]N(C=O)CC(F)F + [H]", "bond_dissociation_enthalpy_kj_per_mol": 350.9}
{"substituent": "H", "molecule": "CN(C=O)CC(F)F", "product": "[CH2]N(C=O)CC(F)F + [H]", "bond_dissociation_enthalpy_kj_per_mol": 395.7}
{"substituent": "hydroxy", "molecule": "O=CN(CO)CC(F)F", "product": "O=CN([CH]O)CC(F)F + [H]", "bond_dissociation_enthalpy_kj_per_mol": 399.9}
{"substituent": "carboxymethyl", "molecule": "O=CN(CCC(=O)O)CC(F)F", "product": "O=CN([CH]CC(=O)O)CC(F)F + [H]", "bond_dissociation_enthalpy_kj_per_mol": 400.7}
{"substituent": "propargyl", "molecule": "C#CCCN(C=O)CC(F)F", "product": "C#CC[CH]N(C=O)CC(F)F + [H]", "bond_dissociation_enthalpy_kj_per_mol": 406.4}
{"substituent": "fluoro", "molecule": "O=CN(CF)CC(F)F", "product": "O=CN([CH]F)CC(F)F + [H]", "bond_dissociation_enthalpy_kj_per_mol": 416.9}

**Proton affinity**

{"substituent": "nitro", "molecule": "NC(C(=O)NCCc1ccccc1)[N+](=O)[O-]", "product": "NC(C(=[OH+])NCCc1ccccc1)[N+](=O)[O-]", "proton_affinity_kj_per_mol": 890.9}
{"substituent": "cyano", "molecule": "N#CC(N)C(=O)NCCc1ccccc1", "product": "N#CC(N)C(=[OH+])NCCc1ccccc1", "proton_affinity_kj_per_mol": 898.4}
{"substituent": "hydroxy", "molecule": "NC(O)C(=O)NCCc1ccccc1", "product": "NC(O)C(=[OH+])NCCc1ccccc1", "proton_affinity_kj_per_mol": 916.3}
{"substituent": "acetyl", "molecule": "CC(=O)C(N)C(=O)NCCc1ccccc1", "product": "CC(=O)C(N)C(=[OH+])NCCc1ccccc1", "proton_affinity_kj_per_mol": 928.8}
{"substituent": "ethynyl", "molecule": "C#CC(N)C(=O)NCCc1ccccc1", "product": "C#CC(N)C(=[OH+])NCCc1ccccc1", "proton_affinity_kj_per_mol": 937.8}
{"substituent": "methylthio", "molecule": "CSC(N)C(=O)NCCc1ccccc1", "product": "CSC(N)C(=[OH+])NCCc1ccccc1", "proton_affinity_kj_per_mol": 942.4}
{"substituent": "amino", "molecule": "NC(N)C(=O)NCCc1ccccc1", "product": "NC(N)C(=[OH+])NCCc1ccccc1", "proton_affinity_kj_per_mol": 943.1}
{"substituent": "cyclopropyl", "molecule": "NC(C(=O)NCCc1ccccc1)C1CC1", "product": "NC(C(=[OH+])NCCc1ccccc1)C1CC1", "proton_affinity_kj_per_mol": 944.8}
{"substituent": "tert-butyl", "molecule": "CC(C)(C)C(N)C(=O)NCCc1ccccc1", "product": "CC(C)(C)C(N)C(=[OH+])NCCc1ccccc1", "proton_affinity_kj_per_mol": 955.3}
{"substituent": "isopropyl", "molecule": "CC(C)C(N)C(=O)NCCc1ccccc1", "product": "CC(C)C(N)C(=[OH+])NCCc1ccccc1", "proton_affinity_kj_per_mol": 956.3}
{"substituent": "dimethylamino", "molecule": "CN(C)C(N)C(=O)NCCc1ccccc1", "product": "CN(C)C(N)C(=[OH+])NCCc1ccccc1", "proton_affinity_kj_per_mol": 956.7}
{"substituent": "aminomethyl", "molecule": "NCC(N)C(=O)NCCc1ccccc1", "product": "NCC(N)C(=[OH+])NCCc1ccccc1", "proton_affinity_kj_per_mol": 977.6}

{"substituent": "cyano", "molecule": "N#Cc1nccc(Cl)n1", "product": "N#Cc1nccc(Cl)[nH+]1", "proton_affinity_kj_per_mol": 812.2}
{"substituent": "H", "molecule": "Clc1ccncn1", "product": "Clc1ccnc[nH+]1", "proton_affinity_kj_per_mol": 862.0}
{"substituent": "carboxy", "molecule": "O=C(O)c1nccc(Cl)n1", "product": "O=C(O)c1nccc(Cl)[nH+]1", "proton_affinity_kj_per_mol": 866.8}
{"substituent": "cyclopropyl", "molecule": "Clc1ccnc(C2CC2)n1", "product": "Clc1ccnc(C2CC2)[nH+]1", "proton_affinity_kj_per_mol": 888.6}
{"substituent": "acetoxy", "molecule": "CC(=O)Oc1nccc(Cl)n1", "product": "CC(=O)Oc1nccc(Cl)[nH+]1", "proton_affinity_kj_per_mol": 888.8}
{"substituent": "methylthio", "molecule": "CSc1nccc(Cl)n1", "product": "CSc1nccc(Cl)[nH+]1", "proton_affinity_kj_per_mol": 889.4}
{"substituent": "methoxy", "molecule": "COc1nccc(Cl)n1", "product": "COc1nccc(Cl)[nH+]1", "proton_affinity_kj_per_mol": 894.1}
{"substituent": "dihydroxyboryl", "molecule": "OB(O)c1nccc(Cl)n1", "product": "OB(O)c1nccc(Cl)[nH+]1", "proton_affinity_kj_per_mol": 896.3}
{"substituent": "carbamoyl", "molecule": "NC(=O)c1nccc(Cl)n1", "product": "NC(=O)c1nccc(Cl)[nH+]1", "proton_affinity_kj_per_mol": 897.4}
{"substituent": "methoxymethyl", "molecule": "COCc1nccc(Cl)n1", "product": "COCc1nccc(Cl)[nH+]1", "proton_affinity_kj_per_mol": 920.8}